Conformers (computed, isolated molecules, atoms numbered as in the SMILES, hydrogens last, ±0.1 kcal/mol)

**C=C[C@@H]1CC[C@@H]1[C@H](C)n1cnc(OC(F)(F)F)n1**

conformer: shape | relative energy (kcal/mol)
1: C1-C2-C3-C4 -137°; C5-C6-C7-C8 -179°; C6-C7-N9-C10 -116°; N11-C12-O13-C14 171°; C12-O13-C14-F15 -177° | 0.00
2: C1-C2-C3-C4 -138°; C5-C6-C7-C8 -177°; C6-C7-N9-C10 -115°; N11-C12-O13-C14 4°; C12-O13-C14-F15 60° | 0.13
3: C1-C2-C3-C4 -139°; C5-C6-C7-C8 -178°; C6-C7-N9-C10 -112°; N11-C12-O13-C14 18°; C12-O13-C14-F15 -68° | 0.16
4: C1-C2-C3-C4 0°; C5-C6-C7-C8 -180°; C6-C7-N9-C10 -117°; N11-C12-O13-C14 176°; C12-O13-C14-F15 63° | 0.65
5: C1-C2-C3-C4 -137°; C5-C6-C7-C8 -177°; C6-C7-N9-C10 86°; N11-C12-O13-C14 175°; C12-O13-C14-F15 -179° | 1.05

**C=C[C@@H]1CC[C@H]1[C@@H](C)n1cnc(OC(F)(F)F)n1**

1: C1-C2-C3-C4 -128°; C5-C6-C7-C8 175°; C6-C7-N9-C10 116°; N11-C12-O13-C14 -178°; C12-O13-C14-F15 -62° | 0.00
2: C1-C2-C3-C4 -132°; C5-C6-C7-C8 -58°; C6-C7-N9-C10 102°; N11-C12-O13-C14 -174°; C12-O13-C14-F15 58° | 0.02
3: C1-C2-C3-C4 -129°; C5-C6-C7-C8 176°; C6-C7-N9-C10 115°; N11-C12-O13-C14 4°; C12-O13-C14-F15 60° | 0.16
4: C1-C2-C3-C4 -131°; C5-C6-C7-C8 -58°; C6-C7-N9-C10 101°; N11-C12-O13-C14 -2°; C12-O13-C14-F15 -179° | 0.28
5: C1-C2-C3-C4 -128°; C5-C6-C7-C8 173°; C6-C7-N9-C10 -96°; N11-C12-O13-C14 12°; C12-O13-C14-F15 57° | 1.15

**O=C(O)c1cc2c(c(NC(=O)c3cn[nH]c3)c1)CCCCC2**

1: O1-C2-O3-H23 0°; O1-C2-C4-C5 180°; C7-C8-N9-C10 67°; C8-N9-C10-O11 -9°; N9-C10-C12-C13 7° | 0.00
2: O1-C2-O3-H23 0°; O1-C2-C4-C5 -179°; C7-C8-N9-C10 -66°; C8-N9-C10-O11 12°; N9-C10-C12-C13 -6° | 0.82
3: O1-C2-O3-H23 0°; O1-C2-C4-C5 -1°; C7-C8-N9-C10 171°; C8-N9-C10-O11 1°; N9-C10-C12-C13 -164° | 2.84
4: O1-C2-O3-H23 0°; O1-C2-C4-C5 1°; C7-C8-N9-C10 -159°; C8-N9-C10-O11 0°; N9-C10-C12-C13 4° | 3.11
5: O1-C2-O3-H23 0°; O1-C2-C4-C5 178°; C7-C8-N9-C10 150°; C8-N9-C10-O11 -1°; N9-C10-C12-C13 172° | 3.12